**Conformers, calculated (gas phase, atoms numbered as in the SMILES, hydrogens last, machine-learned potential, ±0.004 eV)**

**C[Si](C)(C)[C@@H]1CC[C@@H](Cc2cnccn2)NC1**

conformer: shape, relative energy (eV)
- 1: C1-Si2-C5-C6 -177°; C7-C8-C9-C10 -163°; C8-C9-C10-C11 118°; Si2 on C5 equatorial; C9 on C8 equatorial; hydrogen bond N16-H···N15 2.24 Å, 0.000
- 2: C1-Si2-C5-C6 -173°; C7-C8-C9-C10 -171°; C8-C9-C10-C11 -105°; Si2 on C5 equatorial; C9 on C8 equatorial, 0.042
- 3: C1-Si2-C5-C6 -178°; C7-C8-C9-C10 -170°; C8-C9-C10-C11 -101°; Si2 on C5 equatorial; C9 on C8 equatorial, 0.042
- 4: C1-Si2-C5-C6 -60°; C7-C8-C9-C10 -65°; C8-C9-C10-C11 -77°; Si2 on C5 equatorial; C9 on C8 equatorial, 0.048
- 5: C1-Si2-C5-C6 -180°; C7-C8-C9-C10 51°; C8-C9-C10-C11 78°; Si2 on C5 equatorial; C9 on C8 equatorial, 0.052

**C[Si](C)(C)[C@@H]1CC[C@@H](Cc2nn[nH]n2)C[C@@H]2CCCC[C@H]21**

- 1: C1-Si2-C5-C6 77°; C7-C8-C9-C10 -170°; C8-C9-C10-N11 52°; C15 on C16 equatorial; C5 on C21 equatorial, 0.000
- 2: C1-Si2-C5-C6 -59°; C7-C8-C9-C10 -173°; C8-C9-C10-N11 -113°; C15 on C16 equatorial; C5 on C21 equatorial, 0.001
- 3: C1-Si2-C5-C6 -41°; C7-C8-C9-C10 -56°; C8-C9-C10-N11 102°; C15 on C16 equatorial; C5 on C21 equatorial, 0.014
- 4: C1-Si2-C5-C6 -31°; C7-C8-C9-C10 -65°; C8-C9-C10-N11 -60°; C15 on C16 equatorial; C5 on C21 equatorial, 0.146

**C[Si](C)(C)[C@@H]1CC[C@@H](Cc2nn[nH]n2)C[C@H]2CCCC[C@@H]21**

- 1: C1-Si2-C5-C6 -65°; C7-C8-C9-C10 -169°; C8-C9-C10-N11 59°; C15 on C16 equatorial; C5 on C21 equatorial, 0.000
- 2: C1-Si2-C5-C6 53°; C7-C8-C9-C10 -57°; C8-C9-C10-N11 104°; C15 on C16 equatorial; C5 on C21 equatorial, 0.017
- 3: C1-Si2-C5-C6 53°; C7-C8-C9-C10 74°; C8-C9-C10-N11 -78°; C15 on C16 equatorial; C5 on C21 equatorial, 0.026
- 4: C1-Si2-C5-C6 177°; C7-C8-C9-C10 68°; C8-C9-C10-N11 85°; C15 on C16 equatorial; C5 on C21 equatorial, 0.027
- 5: C1-Si2-C5-C6 -144°; C7-C8-C9-C10 -64°; C8-C9-C10-N11 -62°; C15 on C16 equatorial; C5 on C21 equatorial, 0.115

**C[Si](C)(C)[C@@H]1CC[C@@H](Cc2nn[nH]n2)C[C@H]2CCCC[C@H]21**

- 1: C1-Si2-C5-C6 -33°; C7-C8-C9-C10 54°; C8-C9-C10-N11 82°; C15 on C16 axial; C5 on C21 equatorial, 0.000
- 2: C1-Si2-C5-C6 -150°; C7-C8-C9-C10 -68°; C8-C9-C10-N11 -74°; C15 on C16 axial; C5 on C21 equatorial, 0.011
- 3: C1-Si2-C5-C6 -150°; C7-C8-C9-C10 179°; C8-C9-C10-N11 -105°; C15 on C16 axial; C5 on C21 equatorial, 0.018
- 4: C1-Si2-C5-C6 -140°; C7-C8-C9-C10 -57°; C8-C9-C10-N11 -54°; C15 on C16 equatorial; C5 on C21 axial, 0.075

**C[Si](C)(C)[C@@H]1CC[C@H](Cl)[C@@H]1C(F)(F)F**

- 1: C1-Si2-C5-C6 60°; C8-C10-C11-F12 -75°, 0.000
- 2: C1-Si2-C5-C6 -65°; C8-C10-C11-F12 -57°, 0.049
- 3: C1-Si2-C5-C6 71°; C8-C10-C11-F12 172°, 0.121

**C[Si](C)(C)[C@@H]1CC[C@H](Cl)[C@H]1C(F)(F)F**

- 1: C1-Si2-C5-C6 62°; C8-C10-C11-F12 55°, 0.000
- 2: C1-Si2-C5-C6 -66°; C8-C10-C11-F12 60°, 0.056